**Computed conformers (gas phase, atoms numbered as in the SMILES, hydrogens last, from a machine-learned potential, ±0.1 kcal/mol)**

CCCc1cccc(Br)c1

conformer: shape | energy above the lowest (kcal/mol)
1: C1-C2-C3-C4 180°; C2-C3-C4-C5 -90° | 0.00
2: C1-C2-C3-C4 -64°; C2-C3-C4-C5 -74° | 0.03
3: C1-C2-C3-C4 180°; C2-C3-C4-C5 1° | 1.08

CC(=O)O[C@H]1C[C@H](C(C)C)CO1

1: C1-C2-O4-C5 174°; C2-O4-C5-C6 162°; C6-C7-C8-C9 -177° | 0.00
2: C1-C2-O4-C5 176°; C2-O4-C5-C6 163°; C6-C7-C8-C9 61° | 0.01
3: C1-C2-O4-C5 178°; C2-O4-C5-C6 85°; C6-C7-C8-C9 61° | 0.03
4: C1-C2-O4-C5 178°; C2-O4-C5-C6 84°; C6-C7-C8-C9 73° | 1.57
5: C1-C2-O4-C5 178°; C2-O4-C5-C6 85°; C6-C7-C8-C9 -54° | 1.74

CC(=O)N(C)[C@H]1NCC[C@H]1C

1: C1-C2-N4-C5 7°; C2-N4-C6-N7 146° | 0.00
2: C1-C2-N4-C5 -180°; C2-N4-C6-N7 144° | 1.39
3: C1-C2-N4-C5 7°; C2-N4-C6-N7 158° | 1.72
4: C1-C2-N4-C5 8°; C2-N4-C6-N7 145° | 2.44

CC(=O)N(C)[C@H]1NCC[C@@H]1C

1: C1-C2-N4-C5 2°; C2-N4-C6-N7 130° | 0.00
2: C1-C2-N4-C5 180°; C2-N4-C6-N7 132° | 0.58
3: C1-C2-N4-C5 -2°; C2-N4-C6-N7 163° | 1.35
4: C1-C2-N4-C5 178°; C2-N4-C6-N7 120° | 1.45

CC(=O)Oc1cc2ccc(C)cc2o1

1: C1-C2-O4-C5 -180°; C2-O4-C5-C6 -1° | 0.00
2: C1-C2-O4-C5 178°; C2-O4-C5-C6 107° | 0.64
3: C1-C2-O4-C5 5°; C2-O4-C5-C6 -109° | 3.23
4: C1-C2-O4-C5 3°; C2-O4-C5-C6 -111° | 3.25

NC[C@H]1CCCOC[C@H](/C=N\O)C1

1: H14-N1-C2-C3 -176°; N1-C2-C3-C4 58°; C8-C9-C10-N11 156°; C10-N11-O12-H29 -178° | 0.00
2: H14-N1-C2-C3 173°; N1-C2-C3-C4 162°; C8-C9-C10-N11 156°; C10-N11-O12-H29 -176° | 0.06
3: H14-N1-C2-C3 -171°; N1-C2-C3-C4 -61°; C8-C9-C10-N11 82°; C10-N11-O12-H29 178° | 0.12
4: H14-N1-C2-C3 60°; N1-C2-C3-C4 -64°; C8-C9-C10-N11 80°; C10-N11-O12-H29 177° | 2.40
5: H14-N1-C2-C3 -173°; N1-C2-C3-C4 176°; C8-C9-C10-N11 -64°; C10-N11-O12-H29 180° | 2.87